Conformers of CS[C@@H](C(F)(F)F)S(=O)(=O)c1cn[nH]n1, calculated (gas phase, atoms numbered as in the SMILES, hydrogens last, ±0.1 kcal/mol)

conformer: shape | ΔE (kcal/mol)
- 1: C1-S2-C3-C4 -52°; S2-C3-C4-F5 -40°; S2-C3-S8-O9 -49°; C3-S8-C11-C12 -123° | 0.00
- 2: C1-S2-C3-C4 -79°; S2-C3-C4-F5 56°; S2-C3-S8-O9 -90°; C3-S8-C11-C12 123° | 0.35
- 3: C1-S2-C3-C4 146°; S2-C3-C4-F5 -69°; S2-C3-S8-O9 179°; C3-S8-C11-C12 90° | 0.68
- 4: C1-S2-C3-C4 167°; S2-C3-C4-F5 71°; S2-C3-S8-O9 -156°; C3-S8-C11-C12 -92° | 1.09